**Computed electron affinities of radicals (gas phase, 298.15 K, from a machine-learned potential, ±2 kJ/mol)**

radical: anion | electron affinity (kJ/mol)
c1cncc(SC2CC[N]CC2)c1: c1cncc(SC2CC[N-]CC2)c1 | 120
[O]CC1CCCC1O: [O-]CC1CCCC1O | 250
[O]C1CCCC1CO: [O-]C1CCCC1CO | 254
[CH2]C(=O)NCC(C)CC(F)(F)F: [CH2-]C(=O)NCC(C)CC(F)(F)F | 176
CC(=O)[N]CC(C)CC(F)(F)F: CC(=O)[N-]CC(C)CC(F)(F)F | 288
CN(C)[CH]C(=O)C=CC(N)=O: CN(C)[CH-]C(=O)C=CC(N)=O | 187
CN(C)CC(=O)C=CC([NH])=O: CN(C)CC(=O)C=CC([NH-])=O | 316